# Binding of pairs of molecules (calculated, gas phase, best geometry found, against the relaxed molecules far apart, from a machine-learned potential, ±0.004 eV)

| pair | energy gained on contact (eV) |
| --- | --- |
| N with Cc1ccccc1 | 0.130 |
| NC/C=C/Br with N | 0.214 |
| c1cnc[nH]1 with O=CC=O | 0.347 |
| CBr with ClCl | 0.119 |
| COCC=N with Oc1ccccc1 | 0.242 |
| NC=O with C[N+](=O)[O-] | 0.294 |
| NCCBS with COC=O | 0.177 |
| O=C[SiH3] with OC=O | 0.294 |
| C#CCC(C)=S with c1cc[nH]c1 | 0.244 |
| C[C@@H](Cl)C#N with COC=O | 0.270 |
| OCC[C@@H](F)Cl with CC(C)=O | 0.342 |
| C with CCl | 0.043 |